# Acidities, computed (isolated molecules, 298.15 K, machine-learned potential, ±0.018 eV)

## C=CC(O)C1CC1

ion formed: atom | deprotonation enthalpy (eV)
C=CC([O-])C1CC1: O | 16.011

## C=CC(O)C=O

C=C[C-](O)C=O: C | 14.859
C=CC([O-])C=O: O | 15.650

## C=CC(O)CC(C)=O

C=CC(O)CC([CH2-])=O: C | 15.360
C=CC(O)[CH-]C(C)=O: C | 15.422
C=CC([O-])CC(C)=O: O | 15.742

## C=CC(O)CCl

C=CC([O-])CCl: O | 15.699

## C=CC(O)CF

C=CC([O-])CF: O | 15.858